## Heats of reaction (computed, isolated molecules, 298.15 K, from a machine-learned potential, ±3 kJ/mol)

{"reaction": "O=[N+]([O-])c1cc(S)cc(Br)n1 + water (O) -> Sc1ccnc(Br)c1 + nitric acid (O[N+](=O)[O-])", "type": "reverse of the nitration of the aromatic ring with nitric acid", "reaction_enthalpy_kj_per_mol": 112, "gibbs_energy_of_reaction_kj_per_mol": 106}
{"reaction": "Sc1ccnc(Cl)c1 + hydrogen bromide (Br) -> Sc1ccnc(Br)c1 + hydrogen chloride (Cl)", "type": "reverse of the exchange of bromine for chlorine", "reaction_enthalpy_kj_per_mol": -2, "gibbs_energy_of_reaction_kj_per_mol": -2}
{"reaction": "O=[N+]([O-])c1cnc(C2CC2)cc1S + water (O) -> Sc1ccnc(C2CC2)c1 + nitric acid (O[N+](=O)[O-])", "type": "reverse of the nitration of the aromatic ring with nitric acid", "reaction_enthalpy_kj_per_mol": 112, "gibbs_energy_of_reaction_kj_per_mol": 105}
{"reaction": "Sc1cc(C2CC2)ncc1Cl + hydrogen chloride (Cl) -> Sc1ccnc(C2CC2)c1 + chlorine (ClCl)", "type": "reverse of the chlorination of the aromatic ring", "reaction_enthalpy_kj_per_mol": 120, "gibbs_energy_of_reaction_kj_per_mol": 117}